Deprotonation enthalpies (computed, isolated molecules, 298.15 K, ±0.02 eV):

COC(=O)C1CC(Cl)C1

{"ion_formed": "COC(=O)[C-]1CC(Cl)C1", "atom": "C", "deprotonation_enthalpy_ev": 15.868}

COC(=O)C1CC(O)(F)NCC1F

{"ion_formed": "COC(=O)[C-]1CC(O)(F)NCC1F", "atom": "C", "deprotonation_enthalpy_ev": 15.411}